Bond dissociation enthalpies of CS(=O)CC(=O)SCOC(F)(F)F (computed, gas phase, 298.15 K, ±2 kJ/mol)

bond	radicals formed	bond dissociation enthalpy (kJ/mol)
C-F	CS(=O)CC(=O)SCO[C](F)F + fluorine atom, [F]	535
C-O	CS(=O)CC(=O)SC[O] + F[C](F)F	431
C-H	[CH2]S(=O)CC(=O)SCOC(F)(F)F + hydrogen atom, [H]	426
C-H	CS(=O)CC(=O)S[CH]OC(F)(F)F + hydrogen atom, [H]	406
C-H	CS(=O)[CH]C(=O)SCOC(F)(F)F + hydrogen atom, [H]	388
C-O	[CH2]SC(=O)CS(C)=O + [O]C(F)(F)F	370
C-C	[CH2]S(C)=O + O=[C]SCOC(F)(F)F	337
C-S	CS(=O)C[C]=O + FC(F)(F)OC[S]	310
C-S	CS(=O)CC(=O)[S] + [CH2]OC(F)(F)F	304
C-S	methyl radical, [CH3] + O=[S]CC(=O)SCOC(F)(F)F	232
C-S	C[S]=O + [CH2]C(=O)SCOC(F)(F)F	195